# Isomers of C12H23NO (computed, gas phase, 298.15 K, machine-learned potential, ±0.03 eV)

isomer                              enthalpy above the lowest of these (eV)
CC(=O)N[C@@H]1CCC[C@H](C(C)(C)C)C1  0.000
CC(=O)N[C@H]1CC[C@H](C(C)(C)C)CC1   0.011